Tautomeric equilibria, calculated (gas phase, 298.15 K, from a machine-learned potential, ±1.9 kJ/mol)

tautomer A      tautomer B          ΔH (A to B) (kJ/mol)  ΔG (A to B) (kJ/mol)  B at equilibrium (%)
Oc1ncccc1C1CC1  O=c1[nH]cccc1C1CC1  -2.4                  -1.4                  64